Bonds broken and formed, calculated (isolated molecules, 298.15 K, bond dissociation enthalpies in kJ/mol, machine-learned potential, ±2 kJ/mol)

OCc1ccc(O)c(C2CC2)c1 + hydrogen, [H][H] → methanol, CO + Oc1ccccc1C1CC1; broken C-C in OCc1ccc(O)c(C2CC2)c1 418.2, H-H in hydrogen, [H][H] 435.4; formed C-H in methanol, CO 401.6, C-H in Oc1ccccc1C1CC1 474.8; ΔH 853.6 - 876.4 = -22.8 kJ/mol

C#CCCCO + hydrogen sulfide, S → OCCS + propyne, C#CC; broken C-C in C#CCCCO 332.0, S-H in hydrogen sulfide, S 380.5; formed C-S in OCCS 320.0, C-H in propyne, C#CC 382.9; ΔH 712.5 - 702.9 = 9.6 kJ/mol